Electron affinities of radicals (calculated, gas phase, 298.15 K, ±2 kJ/mol)

| radical | anion | electron affinity (kJ/mol) |
| --- | --- | --- |
| COc1noc(C[O])n1 | COc1noc(C[O-])n1 | 247 |